# Isomers (computed, isolated molecules, 298.15 K)

## C10H8BrNO (±1 kJ/mol)

isomer: ΔH relative to the lowest isomer listed (kJ/mol)
N#Cc1ccc(/C=C\OCBr)cc1: 0
N#Cc1ccc(/C=C/OCBr)cc1: 1

## C15H16BN3O4 (±1.4 kJ/mol)

O=C(Oc1ccnnc1)c1ccc(N[C@@H]2CC[C@@H]2B(O)O)cc1: 0
O=C(Oc1ccnnc1)c1ccc(N[C@@H]2CC[C@H]2B(O)O)cc1: 5

## C11H13NO6 (±3 kJ/mol)

O=C(O)CCOCOCc1ccc([N+](=O)[O-])cc1: 0
COC(=O)COCOCc1ccc([N+](=O)[O-])cc1: 51

## C7H13NOS (±1.9 kJ/mol)

NC(=O)[C@@H]1CCC[C@H](S)C1: 0
CS[C@@H]1CCC[C@H]1C(N)=O: 24
C=C(C)CSCNC(C)=O: 92
CS[C@@H]1NC(=O)[C@H]1C(C)C: 104
N[C@@H]1COC[C@H]2CCS[C@H]21: 110
C=C(C)CC(=O)N(C)CS: 121
C1CO[C@@H]2SCNC[C@H]2C1: 133
C1N[C@@H]2CCSCC[C@H]2O1: 136
C1C[C@@H]2COCS[C@H]2CN1: 158
C1CC[C@@H]2CSN[C@H]2OC1: 165
CC#CC[C@@H](CN)[S@@](C)=O: 318
C[S@@](=O)[C@@H]1C[N@@]1C1CCC1: 364

## C10H15FN6O2S (±4 kJ/mol)

COC(=O)[C@@]1(Nc2nnc(F)cc2N)SNC[C@@H]1CN: 0
C=CCc1nnc(N(C)C/C(F)=N/[C@@H]2O[C@]2(S)NN)o1: 255

## C8H8F3N (±2 kJ/mol)

NCc1ccc(C(F)(F)F)cc1: 0
CNc1cccc(C(F)(F)F)c1: 5
CCc1cccnc1C(F)(F)F: 9
C=CCc1ccc(C(F)(F)F)[nH]1: 68
FC(F)(F)c1ccc(C2CC2)[nH]1: 94